**Conformers (calculated, isolated molecules, atoms numbered as in the SMILES, hydrogens last, ±0.004 eV)**

**C=C[C@@H]1CC[C@@H](C=C)C1**

conformer  shape                                 relative energy (eV)
1          C1-C2-C3-C4 -120°; C5-C6-C7-C8 -120°  0.000
2          C1-C2-C3-C4 -1°; C5-C6-C7-C8 -124°    0.031
3          C1-C2-C3-C4 -4°; C5-C6-C7-C8 -119°    0.035
4          C1-C2-C3-C4 124°; C5-C6-C7-C8 -119°   0.044
5          C1-C2-C3-C4 -123°; C5-C6-C7-C8 119°   0.045

**C=C[C@@H]1CC[C@H](C=C)C1**

conformer  shape                                relative energy (eV)
1          C1-C2-C3-C4 -121°; C5-C6-C7-C8 121°  0.000
2          C1-C2-C3-C4 122°; C5-C6-C7-C8 120°   0.031
3          C1-C2-C3-C4 -4°; C5-C6-C7-C8 122°    0.038
4          C1-C2-C3-C4 124°; C5-C6-C7-C8 7°     0.069
5          C1-C2-C3-C4 -122°; C5-C6-C7-C8 1°    0.071

**C=C[C@@H]1CC[C@@H](O)C1**

conformer  shape                                 relative energy (eV)
1          C1-C2-C3-C4 -122°; C5-C6-O7-H18 -63°  0.000
2          C1-C2-C3-C4 -122°; C5-C6-O7-H18 172°  0.000
3          C1-C2-C3-C4 123°; C5-C6-O7-H18 176°   0.022
4          C1-C2-C3-C4 123°; C5-C6-O7-H18 -61°   0.031
5          C1-C2-C3-C4 110°; C5-C6-O7-H18 -67°   0.048

**C=C[C@@H]1CC[C@H](O)C1**

conformer  shape                                  relative energy (eV)
1          C1-C2-C3-C4 -120°; C5-C6-O7-H18 64°    0.000
2          C1-C2-C3-C4 -122°; C5-C6-O7-H18 -173°  0.013
3          C1-C2-C3-C4 -123°; C5-C6-O7-H18 180°   0.033
4          C1-C2-C3-C4 -3°; C5-C6-O7-H18 65°      0.045
5          C1-C2-C3-C4 122°; C5-C6-O7-H18 177°    0.064

**C=C[C@@H]1CC[C@H](OC(C)=O)C1**

conformer  shape                                                  relative energy (eV)
1          C1-C2-C3-C4 -122°; C5-C6-O7-C8 170°; C6-O7-C8-C9 180°  0.000
2          C1-C2-C3-C4 -121°; C5-C6-O7-C8 81°; C6-O7-C8-C9 179°   0.002
3          C1-C2-C3-C4 -120°; C5-C6-O7-C8 82°; C6-O7-C8-C9 -179°  0.005
4          C1-C2-C3-C4 -2°; C5-C6-O7-C8 170°; C6-O7-C8-C9 180°    0.034
5          C1-C2-C3-C4 -5°; C5-C6-O7-C8 81°; C6-O7-C8-C9 180°     0.041

**CC(=O)[C@@H]1CC[C@H](C(C)C)C1**

conformer  shape                                 relative energy (eV)
1          C1-C2-C4-C5 -85°; C6-C7-C8-C9 -179°   0.000
2          C1-C2-C4-C5 -87°; C6-C7-C8-C9 -179°   0.000
3          C1-C2-C4-C5 -170°; C6-C7-C8-C9 -178°  0.005
4          C1-C2-C4-C5 -86°; C6-C7-C8-C9 74°     0.049
5          C1-C2-C4-C5 62°; C6-C7-C8-C9 -177°    0.060